# Computed binding of pairs of molecules (gas phase, best geometry found, against the relaxed molecules far apart, ±0.1 kcal/mol)

pair,interaction energy (kcal/mol)
Cl (hydrogen chloride) with N#Cc1ccccc1 (benzonitrile),-5.7
S (hydrogen sulfide) with c1ccsc1 (thiophene),-2.9
O=C1CC[C@@H]1Cl with CCO (ethanol),-4.7
CSCC(=O)F with Nc1ccccc1 (aniline),-5.5
CN1C=CCC1 with O=c1cc[nH]c(=O)[nH]1 (uracil),-11.1
CN(C)C (trimethylamine) with c1ccoc1 (furan),-3.9